## Conformers (calculated, gas phase, atoms numbered as in the SMILES, hydrogens last, ±0.1 kcal/mol)

### O=C(O)CSCO

conformer	shape	ΔE (kcal/mol)
1	O1-C2-O3-H8 -1°; O1-C2-C4-S5 81°; C2-C4-S5-C6 -56°; C4-S5-C6-O7 -46°; S5-C6-O7-H13 86°; hydrogen bond O7-H···O1 2.10 Å	0.00
2	O1-C2-O3-H8 -2°; O1-C2-C4-S5 -18°; C2-C4-S5-C6 86°; C4-S5-C6-O7 -51°; S5-C6-O7-H13 -33°; hydrogen bond O7-H···O1 2.11 Å	0.80
3	O1-C2-O3-H8 -1°; O1-C2-C4-S5 -19°; C2-C4-S5-C6 73°; C4-S5-C6-O7 62°; S5-C6-O7-H13 58°	1.09
4	O1-C2-O3-H8 -176°; O1-C2-C4-S5 123°; C2-C4-S5-C6 90°; C4-S5-C6-O7 -70°; S5-C6-O7-H13 -68°; hydrogen bond O3-H···O7 1.82 Å	2.14
5	O1-C2-O3-H8 -1°; O1-C2-C4-S5 93°; C2-C4-S5-C6 62°; C4-S5-C6-O7 51°; S5-C6-O7-H13 -86°	2.26

### O=C(O)CSCOC(F)(F)F

conformer	shape	ΔE (kcal/mol)
1	O1-C2-O3-H12 1°; O1-C2-C4-S5 10°; C2-C4-S5-C6 -67°; C4-S5-C6-O7 -68°; S5-C6-O7-C8 133°	0.00
2	O1-C2-O3-H12 -1°; O1-C2-C4-S5 -18°; C2-C4-S5-C6 69°; C4-S5-C6-O7 69°; S5-C6-O7-C8 -136°	0.02
3	O1-C2-O3-H12 -1°; O1-C2-C4-S5 -16°; C2-C4-S5-C6 69°; C4-S5-C6-O7 68°; S5-C6-O7-C8 -162°	0.14
4	O1-C2-O3-H12 -1°; O1-C2-C4-S5 -21°; C2-C4-S5-C6 71°; C4-S5-C6-O7 67°; S5-C6-O7-C8 -166°	0.17
5	O1-C2-O3-H12 1°; O1-C2-C4-S5 -105°; C2-C4-S5-C6 -83°; C4-S5-C6-O7 -68°; S5-C6-O7-C8 169°	0.41

### O=C(O)CSC[N+](=O)[O-]

conformer	shape	ΔE (kcal/mol)
1	O1-C2-O3-H10 -1°; O1-C2-C4-S5 -10°; C2-C4-S5-C6 62°; C4-S5-C6-N7 72°; S5-C6-N7-O8 103°	0.00
2	O1-C2-O3-H10 1°; O1-C2-C4-S5 -110°; C2-C4-S5-C6 -81°; C4-S5-C6-N7 -78°; S5-C6-N7-O8 76°	0.84
3	O1-C2-O3-H10 5°; O1-C2-C4-S5 -88°; C2-C4-S5-C6 56°; C4-S5-C6-N7 -88°; S5-C6-N7-O8 -177°	1.46
4	O1-C2-O3-H10 -4°; O1-C2-C4-S5 96°; C2-C4-S5-C6 70°; C4-S5-C6-N7 -85°; S5-C6-N7-O8 168°	2.12
5	O1-C2-O3-H10 1°; O1-C2-C4-S5 -18°; C2-C4-S5-C6 -85°; C4-S5-C6-N7 67°; S5-C6-N7-O8 93°	2.45